# Computed proton affinities (isolated molecules, 298.15 K, ±2 kJ/mol)

## CCCNc1cccc(Cc2ccccc2)c1

{"ion_formed": "CCC[NH2+]c1cccc(Cc2ccccc2)c1", "atom": "N", "proton_affinity_kj_per_mol": 943}

## C=CCOC=CS(C)(=O)=O

{"ion_formed": "C=CCOC=CS(C)(=O)=[OH+]", "atom": "O", "proton_affinity_kj_per_mol": 848}

## NCOCC(F)(F)F

{"ion_formed": "[NH3+]COCC(F)(F)F", "atom": "N", "proton_affinity_kj_per_mol": 878}